Geometry and vibrations of C[C@H](N)c1ccc(N)cc1, C8H12N2, computed (isolated molecules, Å, at the energy minimum)

22
C[C@H](N)c1ccc(N)cc1 C8H12N2
C 1.195 -2.511 -0.048
C 0.365 -1.658 0.902
N -0.906 -2.346 1.146
C 0.097 -0.289 0.326
C 0.766 0.833 0.805
C 0.551 2.092 0.257
C -0.352 2.258 -0.792
N -0.535 3.511 -1.388
C -1.028 1.136 -1.277
C -0.806 -0.116 -0.723
H 2.152 -2.035 -0.254
H 0.661 -2.645 -0.988
H 1.385 -3.495 0.384
H 0.944 -1.514 1.823
H -1.463 -1.824 1.810
H -0.735 -3.258 1.549
H 1.468 0.726 1.623
H 1.085 2.951 0.644
H -1.432 3.625 -1.830
H -0.336 4.286 -0.777
H -1.729 1.249 -2.094
H -1.347 -0.974 -1.098

Vibrational wavenumbers, cm⁻¹: 43, 96, 190, 218, 255, 266, 281, 334, 388, 414, 424, 463, 545, 565, 645, 652, 733, 745, 830, 838, 852, 865, 936, 953, 979, 1011, 1033, 1070, 1103, 1136, 1144, 1193, 1215, 1260, 1301, 1330, 1353, 1370, 1405, 1412, 1473, 1497, 1501, 1559, 1635, 1651, 1658, 1675, 2970, 3032, 3109, 3129, 3162, 3168, 3179, 3195, 3494, 3564, 3584, 3665
Zero-point energy: 119.7 kcal/mol
Entropy at 298.15 K (vibrations below 60 cm^-1 counted as 60): 402.5 J/(mol K)
Rotational constants (GHz): 3.392, 0.744, 0.691